Conformers (computed, isolated molecules, atoms numbered as in the SMILES, hydrogens last, ±0.004 eV)

CC(=O)c1ccc2c(c1)CC[C@@H](Br)C[C@H](O)C2:

conformer  shape                                   energy above the lowest (eV)
1          C1-C2-C4-C5 -1°; C14-C15-O16-H32 -84°   0.000
2          C1-C2-C4-C5 180°; C14-C15-O16-H32 -87°  0.008
3          C1-C2-C4-C5 177°; C14-C15-O16-H32 174°  0.125
4          C1-C2-C4-C5 1°; C14-C15-O16-H32 -63°    0.133

CC(C)[C@@H]1CCN(C(F)(F)F)C1:

conformer  shape                                energy above the lowest (eV)
1          C1-C2-C4-C5 179°; C6-N7-C8-F9 -174°  0.000
2          C1-C2-C4-C5 -63°; C6-N7-C8-F9 -59°   0.056
3          C1-C2-C4-C5 -169°; C6-N7-C8-F9 -58°  0.061
4          C1-C2-C4-C5 62°; C6-N7-C8-F9 177°    0.086

COCCNC(=O)[C@@H](N)[SiH3]:

conformer  shape                                                                                     energy above the lowest (eV)
1          C1-O2-C3-C4 176°; O2-C3-C4-N5 -63°; C3-C4-N5-C6 -94°; C4-N5-C6-O7 -6°; N5-C6-C8-N9 9°     0.000
2          C1-O2-C3-C4 -177°; O2-C3-C4-N5 63°; C3-C4-N5-C6 89°; C4-N5-C6-O7 6°; N5-C6-C8-N9 15°      0.001
3          C1-O2-C3-C4 176°; O2-C3-C4-N5 -64°; C3-C4-N5-C6 -85°; C4-N5-C6-O7 -6°; N5-C6-C8-N9 11°    0.001
4          C1-O2-C3-C4 -73°; O2-C3-C4-N5 -57°; C3-C4-N5-C6 95°; C4-N5-C6-O7 12°; N5-C6-C8-N9 -16°    0.025
5          C1-O2-C3-C4 175°; O2-C3-C4-N5 -60°; C3-C4-N5-C6 -97°; C4-N5-C6-O7 -13°; N5-C6-C8-N9 157°  0.032